# Conformers, calculated (gas phase, atoms numbered as in the SMILES, hydrogens last, machine-learned potential, ±0.004 eV)

## C[C@@]1(/C(=N/[C@]2(O)CCOCO[C@H]2C(=O)O)C(=O)O)CN1

| conformer | shape | ΔE (eV) |
| --- | --- | --- |
| 1 | C1-C2-C3-N4 -9°; C3-N4-C5-O6 -172°; N4-C5-O6-H24 -11°; O11-C12-C13-O14 -158°; C12-C13-O15-H32 -2°; hydrogen bond O15-H···O11 1.99 Å; hydrogen bond O18-H···O14 1.69 Å; hydrogen bond N20-H···O17 2.24 Å | 0.000 |
| 2 | C1-C2-C3-N4 -145°; C3-N4-C5-O6 24°; N4-C5-O6-H24 71°; O11-C12-C13-O14 76°; C12-C13-O15-H32 177°; hydrogen bond O6-H···O14 2.06 Å; hydrogen bond N20-H···N4 2.22 Å | 0.060 |
| 3 | C1-C2-C3-N4 -8°; C3-N4-C5-O6 27°; N4-C5-O6-H24 72°; O11-C12-C13-O14 75°; C12-C13-O15-H32 178°; hydrogen bond O6-H···O14 1.98 Å | 0.099 |
| 4 | C1-C2-C3-N4 86°; C3-N4-C5-O6 65°; N4-C5-O6-H24 -67°; O11-C12-C13-O14 12°; C12-C13-O15-H32 -7°; hydrogen bond O6-H···O17 1.81 Å; hydrogen bond O15-H···N4 1.98 Å; hydrogen bond O18-H···N20 1.72 Å | 0.208 |

## C[C@@]1(/C(=N\[C@@]2(O)CCOCO[C@@H]2C(=O)O)C(=O)O)CN1

| conformer | shape | ΔE (eV) |
| --- | --- | --- |
| 1 | C1-C2-C3-N4 92°; C3-N4-C5-O6 -10°; N4-C5-O6-H24 -140°; O11-C12-C13-O14 -52°; C12-C13-O15-H32 172°; hydrogen bond O6-H···O11 2.00 Å; hydrogen bond O18-H···N20 1.77 Å | 0.000 |
| 2 | C1-C2-C3-N4 96°; C3-N4-C5-O6 -20°; N4-C5-O6-H24 -165°; O11-C12-C13-O14 106°; C12-C13-O15-H32 -6°; hydrogen bond O6-H···O11 2.08 Å; hydrogen bond O15-H···O6 1.91 Å; hydrogen bond O18-H···N4 1.97 Å | 0.027 |
| 3 | C1-C2-C3-N4 85°; C3-N4-C5-O6 -13°; N4-C5-O6-H24 59°; O11-C12-C13-O14 174°; C12-C13-O15-H32 0°; hydrogen bond O15-H···O11 1.95 Å; hydrogen bond O18-H···N4 1.93 Å | 0.093 |
| 4 | C1-C2-C3-N4 88°; C3-N4-C5-O6 -9°; N4-C5-O6-H24 177°; O11-C12-C13-O14 159°; C12-C13-O15-H32 -179°; hydrogen bond O6-H···O9 1.87 Å; hydrogen bond O18-H···N4 1.92 Å | 0.094 |
| 5 | C1-C2-C3-N4 -87°; C3-N4-C5-O6 -17°; N4-C5-O6-H24 52°; O11-C12-C13-O14 -10°; C12-C13-O15-H32 -178°; hydrogen bond O6-H···N20 2.23 Å | 0.138 |

## CC1(/C(=N/O)S(C)(=O)=O)CCCCC1

| conformer | shape | ΔE (eV) |
| --- | --- | --- |
| 1 | C1-C2-C3-N4 -115°; C3-N4-O5-H18 -178°; C2-C3-S6-C7 124°; C1 on C2 equatorial; C3 on C2 axial | 0.000 |
| 2 | C1-C2-C3-N4 -115°; C3-N4-O5-H18 177°; C2-C3-S6-C7 -126°; C1 on C2 axial; C3 on C2 equatorial | 0.023 |
| 3 | C1-C2-C3-N4 121°; C3-N4-O5-H18 177°; C2-C3-S6-C7 -123°; C1 on C2 axial; C3 on C2 equatorial | 0.024 |
| 4 | C1-C2-C3-N4 -2°; C3-N4-O5-H18 -177°; C2-C3-S6-C7 124°; C1 on C2 axial; C3 on C2 equatorial | 0.031 |